Bonds broken and formed, computed (gas phase, 298.15 K, bond dissociation enthalpies in kJ/mol, ±2 kJ/mol)

COC1CC(OC)C(=O)O1 + Cl -> COC1CC(Cl)(OC)OC1=O + [H][H]: ΔH 54.1 kJ/mol
  broken: C-H in COC1CC(OC)C(=O)O1 411.8, Cl-H in Cl 431.1
  formed: C-Cl in COC1CC(Cl)(OC)OC1=O 353.4, H-H in [H][H] 435.4